**Computed tautomeric equilibria (gas phase, 298.15 K, machine-learned potential, ±0.4 kcal/mol)**

| tautomer A | tautomer B | ΔH (A to B) (kcal/mol) | ΔG (A to B) (kcal/mol) |
| --- | --- | --- | --- |
| CSC(=O)CC1CO1 | CSC(O)=CC1CO1 | 15.0 | 15.7 |